## Bond dissociation enthalpy by substituent, computed (isolated molecules, 298.15 K, ±0.02 eV)

substituent     molecule                      product                              bond dissociation enthalpy (eV)
H               O=C(CO)C[N+](=O)[O-]          O=[C]CO + [CH2][N+](=O)[O-]          3.521
cyclobutyl      O=C(C[N+](=O)[O-])C(O)C1CCC1  O=[C]C(O)C1CCC1 + [CH2][N+](=O)[O-]  3.539
ethynyl         C#CC(O)C(=O)C[N+](=O)[O-]     C#CC(O)[C]=O + [CH2][N+](=O)[O-]     3.548
isopropenyl     C=C(C)C(O)C(=O)C[N+](=O)[O-]  C=C(C)C(O)[C]=O + [CH2][N+](=O)[O-]  3.568
2-hydroxyethyl  O=C(C[N+](=O)[O-])C(O)CCO     O=[C]C(O)CCO + [CH2][N+](=O)[O-]     3.611

substituent    molecule               product                        bond dissociation enthalpy (eV)
phenyl         c1ccc(CNCc2ccccc2)cc1  [CH2]c1ccccc1 + [NH]Cc1ccccc1  3.106
formyl         O=CCNCc1ccccc1         [CH2]C=O + [NH]Cc1ccccc1       3.316
dimethylamino  CN(C)CNCc1ccccc1       [CH2]N(C)C + [NH]Cc1ccccc1     3.380
cyclopropyl    c1ccc(CNCC2CC2)cc1     [NH]Cc1ccccc1 + [CH2]C1CC1     3.510
carbamoyl      NC(=O)CNCc1ccccc1      [CH2]C(N)=O + [NH]Cc1ccccc1    3.548